Acidities (computed, isolated molecules, 298.15 K, ±2 kJ/mol):

C=C(C)CC(=O)OC(=O)CCC#N

ion formed,atom,deprotonation enthalpy (kJ/mol)
C=C(C)[CH-]C(=O)OC(=O)CCC#N,C,1399
C=C(C)CC(=O)OC(=O)[CH-]CC#N,C,1425
C=C(C)CC(=O)OC(=O)C[CH-]C#N,C,1499

C=C(C)CC(=O)OC(C)=O

ion formed,atom,deprotonation enthalpy (kJ/mol)
C=C(C)[CH-]C(=O)OC(C)=O,C,1429
C=C(C)CC(=O)OC([CH2-])=O,C,1481

C=CCC(=O)OC(=O)CC(C)(C)C

ion formed,atom,deprotonation enthalpy (kJ/mol)
C=C[CH-]C(=O)OC(=O)CC(C)(C)C,C,1424
C=CCC(=O)OC(=O)[CH-]C(C)(C)C,C,1479

C=CCC(=O)OC(=O)Cc1ccc(C#N)cc1

ion formed,atom,deprotonation enthalpy (kJ/mol)
C=CCC(=O)OC(=O)[CH-]c1ccc(C#N)cc1,C,1375
C=C[CH-]C(=O)OC(=O)Cc1ccc(C#N)cc1,C,1393